**Conformers (calculated, gas phase, atoms numbered as in the SMILES, hydrogens last, from a machine-learned potential, ±0.004 eV)**

OCn1nnc(O)c1OCCl:

conformer: shape | relative energy (eV)
- 1: H12-O1-C2-N3 -67°; O1-C2-N3-N4 -94°; N5-C6-O7-H15 -1°; C6-C8-O9-C10 58°; C8-O9-C10-Cl11 75° | 0.000
- 2: H12-O1-C2-N3 -67°; O1-C2-N3-N4 86°; N5-C6-O7-H15 0°; C6-C8-O9-C10 57°; C8-O9-C10-Cl11 71° | 0.001
- 3: H12-O1-C2-N3 74°; O1-C2-N3-N4 109°; N5-C6-O7-H15 -1°; C6-C8-O9-C10 61°; C8-O9-C10-Cl11 73° | 0.027
- 4: H12-O1-C2-N3 -70°; O1-C2-N3-N4 98°; N5-C6-O7-H15 -160°; C6-C8-O9-C10 -91°; C8-O9-C10-Cl11 73° | 0.075

C=C[C@@H]1C(=O)OC[C@@H]1OC(C)=O:

- 1: C1-C2-C3-C4 -126°; C7-C8-O9-C10 80°; C8-O9-C10-C11 179° | 0.000
- 2: C1-C2-C3-C4 13°; C7-C8-O9-C10 158°; C8-O9-C10-C11 175° | 0.018
- 3: C1-C2-C3-C4 149°; C7-C8-O9-C10 80°; C8-O9-C10-C11 180° | 0.037
- 4: C1-C2-C3-C4 -127°; C7-C8-O9-C10 175°; C8-O9-C10-C11 178° | 0.044
- 5: C1-C2-C3-C4 -5°; C7-C8-O9-C10 73°; C8-O9-C10-C11 179° | 0.072

C=C[C@@H]1C(=O)OC[C@H]1OC(C)=O:

- 1: C1-C2-C3-C4 -1°; C7-C8-O9-C10 -170°; C8-O9-C10-C11 180° | 0.000
- 2: C1-C2-C3-C4 -2°; C7-C8-O9-C10 -78°; C8-O9-C10-C11 -179° | 0.007
- 3: C1-C2-C3-C4 118°; C7-C8-O9-C10 -79°; C8-O9-C10-C11 -179° | 0.026
- 4: C1-C2-C3-C4 137°; C7-C8-O9-C10 -72°; C8-O9-C10-C11 -178° | 0.026
- 5: C1-C2-C3-C4 -127°; C7-C8-O9-C10 -74°; C8-O9-C10-C11 -178° | 0.042

N#C[C@@H]1OCC[C@@H]1S(=O)(=O)N[C@@H]1NCC[C@@H]2CNCC[C@H]21:

- 1: C6-C7-S8-O9 55°; C7-S8-N11-C12 81°; S8-N11-C12-N13 -97°; N11 on C12 equatorial; C17 on C16 equatorial; C20 on C21 equatorial; C15 on C16 equatorial; C12 on C21 equatorial | 0.000
- 2: C6-C7-S8-O9 -171°; C7-S8-N11-C12 87°; S8-N11-C12-N13 -87°; N11 on C12 equatorial; C17 on C16 equatorial; C20 on C21 equatorial; C15 on C16 equatorial; C12 on C21 equatorial | 0.160
- 3: C6-C7-S8-O9 64°; C7-S8-N11-C12 -76°; S8-N11-C12-N13 -83° | 0.269
- 4: C6-C7-S8-O9 75°; C7-S8-N11-C12 -95°; S8-N11-C12-N13 -82° | 0.302
- 5: C6-C7-S8-O9 -56°; C7-S8-N11-C12 93°; S8-N11-C12-N13 -109° | 0.324

N#C[C@@H]1OCC[C@@H]1S(=O)(=O)N[C@@H]1NCC[C@H]2CNCC[C@H]21:

- 1: C6-C7-S8-O9 60°; C7-S8-N11-C12 129°; S8-N11-C12-N13 -90°; N11 on C12 axial; C17 on C16 equatorial; C20 on C21 axial; C15 on C16 axial; C12 on C21 equatorial | 0.000
- 2: C6-C7-S8-O9 -57°; C7-S8-N11-C12 -112°; S8-N11-C12-N13 -66°; N11 on C12 axial; C17 on C16 equatorial; C20 on C21 axial; C15 on C16 axial; C12 on C21 equatorial | 0.017
- 3: C6-C7-S8-O9 78°; C7-S8-N11-C12 131°; S8-N11-C12-N13 -150°; N11 on C12 axial; C17 on C16 equatorial; C20 on C21 axial; C15 on C16 axial; C12 on C21 equatorial | 0.081
- 4: C6-C7-S8-O9 -171°; C7-S8-N11-C12 92°; S8-N11-C12-N13 -148°; N11 on C12 axial; C17 on C16 equatorial; C20 on C21 axial; C15 on C16 axial; C12 on C21 equatorial | 0.178

CC(=O)[C@@H]1CC[C@@H]1N(C)C:

- 1: C1-C2-C4-C5 -176°; C6-C7-N8-C9 52° | 0.000
- 2: C1-C2-C4-C5 170°; C6-C7-N8-C9 81° | 0.081
- 3: C1-C2-C4-C5 -160°; C6-C7-N8-C9 170° | 0.090
- 4: C1-C2-C4-C5 31°; C6-C7-N8-C9 -178° | 0.114
- 5: C1-C2-C4-C5 -164°; C6-C7-N8-C9 69° | 0.146